# Bond lengths and angles, calculated (gas phase, atoms numbered as in the SMILES, hydrogens last)

## COc1ccc([C@@H]2O[C@H]2CCO)cc1

| bond | length (Å) |
| --- | --- |
| C1-O2 | 1.414 |
| O2-C3 | 1.358 |
| C3:C4 | 1.391 |
| C4:C5 | 1.395 |
| C5:C6 | 1.387 |
| C6-C7 | 1.481 |
| C7-O8 | 1.437 |
| O8-C9 | 1.442 |
| C9-C10 | 1.501 |
| C10-C11 | 1.522 |
| C11-O12 | 1.414 |
| C6:C13 | 1.398 |
| C13:C14 | 1.381 |
| C14:C3 | 1.398 |
| C9-C7 | 1.466 |

| angle | value (degrees) |
| --- | --- |
| C1-O2-C3 | 116.9 |
| O2-C3-C4 | 124.5 |
| O2-C3-C14 | 115.7 |
| C4-C3-C14 | 119.8 |
| C3-C4-C5 | 119.3 |
| C4-C5-C6 | 121.3 |
| C5-C6-C7 | 120.1 |
| C5-C6-C13 | 118.7 |
| C7-C6-C13 | 121.2 |
| C6-C7-O8 | 116.7 |
| C6-C7-C9 | 122.4 |
| O8-C7-C9 | 59.6 |
| C7-O8-C9 | 61.2 |
| O8-C9-C10 | 115.8 |

## O=C(Oc1nccnc1B(O)O)[C@@H]1SCC[C@@H]1CCO

| bond | length (Å) |
| --- | --- |
| O1=C2 | 1.197 |
| C2-O3 | 1.371 |
| O3-C4 | 1.384 |
| C4:N5 | 1.317 |
| N5:C6 | 1.332 |
| C6:C7 | 1.389 |
| C7:N8 | 1.330 |
| N8:C9 | 1.348 |
| C9-B10 | 1.597 |
| B10-O11 | 1.348 |
| B10-O12 | 1.353 |
| C2-C13 | 1.508 |
| C13-S14 | 1.828 |
| S14-C15 | 1.831 |
| C15-C16 | 1.527 |
| C16-C17 | 1.527 |
| C17-C18 | 1.526 |
| C18-C19 | 1.514 |
| C19-O20 | 1.423 |
| C9:C4 | 1.396 |
| C17-C13 | 1.528 |

| angle | value (degrees) |
| --- | --- |
| O1-C2-O3 | 122.8 |
| O1-C2-C13 | 127.9 |
| O3-C2-C13 | 109.2 |
| C2-O3-C4 | 115.6 |
| O3-C4-N5 | 115.4 |
| O3-C4-C9 | 119.5 |
| N5-C4-C9 | 125.1 |
| C4-N5-C6 | 115.7 |
| N5-C6-C7 | 121.5 |
| C6-C7-N8 | 121.6 |
| C7-N8-C9 | 118.4 |
| N8-C9-B10 | 113.9 |
| N8-C9-C4 | 117.7 |
| B10-C9-C4 | 128.3 |

## O=C(Oc1nccnc1B(O)O)[C@@H]1SCC[C@H]1CCO

| bond | length (Å) |
| --- | --- |
| O1=C2 | 1.197 |
| C2-O3 | 1.365 |
| O3-C4 | 1.386 |
| C4:N5 | 1.315 |
| N5:C6 | 1.333 |
| C6:C7 | 1.388 |
| C7:N8 | 1.331 |
| N8:C9 | 1.346 |
| C9-B10 | 1.596 |
| B10-O11 | 1.352 |
| B10-O12 | 1.349 |
| C2-C13 | 1.511 |
| C13-S14 | 1.830 |
| S14-C15 | 1.825 |
| C15-C16 | 1.525 |
| C16-C17 | 1.531 |
| C17-C18 | 1.527 |
| C18-C19 | 1.519 |
| C19-O20 | 1.418 |
| C9:C4 | 1.396 |
| C17-C13 | 1.528 |

| angle | value (degrees) |
| --- | --- |
| O1-C2-O3 | 123.2 |
| O1-C2-C13 | 126.4 |
| O3-C2-C13 | 110.3 |
| C2-O3-C4 | 115.3 |
| O3-C4-N5 | 115.5 |
| O3-C4-C9 | 119.3 |
| N5-C4-C9 | 125.2 |
| C4-N5-C6 | 115.5 |
| N5-C6-C7 | 121.6 |
| C6-C7-N8 | 121.6 |
| C7-N8-C9 | 118.2 |
| N8-C9-B10 | 114.2 |
| N8-C9-C4 | 117.8 |
| B10-C9-C4 | 128.0 |

## N#CCOC(=O)NCBr

| bond | length (Å) |
| --- | --- |
| N1#C2 | 1.155 |
| C2-C3 | 1.468 |
| C3-O4 | 1.422 |
| O4-C5 | 1.359 |
| C5=O6 | 1.201 |
| C5-N7 | 1.363 |
| N7-C8 | 1.412 |
| C8-Br9 | 1.972 |

| angle | value (degrees) |
| --- | --- |
| N1-C2-C3 | 178.9 |
| C2-C3-O4 | 111.1 |
| C3-O4-C5 | 113.9 |
| O4-C5-O6 | 124.6 |
| O4-C5-N7 | 109.4 |
| O6-C5-N7 | 126.0 |
| C5-N7-C8 | 119.7 |
| N7-C8-Br9 | 113.0 |

## COc1ccc(CC(=S)OCCF)cc1

| bond | length (Å) |
| --- | --- |
| C1-O2 | 1.414 |
| O2-C3 | 1.359 |
| C3:C4 | 1.391 |
| C4:C5 | 1.395 |
| C5:C6 | 1.388 |
| C6-C7 | 1.510 |
| C7-C8 | 1.506 |
| C8=S9 | 1.630 |
| C8-O10 | 1.331 |
| O10-C11 | 1.428 |
| C11-C12 | 1.499 |
| C12-F13 | 1.383 |
| C6:C14 | 1.398 |
| C14:C15 | 1.383 |
| C15:C3 | 1.396 |

| angle | value (degrees) |
| --- | --- |
| C1-O2-C3 | 116.9 |
| O2-C3-C4 | 124.5 |
| O2-C3-C15 | 115.7 |
| C4-C3-C15 | 119.8 |
| C3-C4-C5 | 119.4 |
| C4-C5-C6 | 121.4 |
| C5-C6-C7 | 121.2 |
| C5-C6-C14 | 118.4 |
| C7-C6-C14 | 120.3 |
| C6-C7-C8 | 110.0 |
| C7-C8-S9 | 124.8 |
| C7-C8-O10 | 109.7 |
| S9-C8-O10 | 125.5 |
| C8-O10-C11 | 118.2 |

## C1CO[C@@H]2CCCO[C@@H]2C1

| bond | length (Å) |
| --- | --- |
| C1-C2 | 1.517 |
| C2-O3 | 1.418 |
| O3-C4 | 1.416 |
| C4-C5 | 1.517 |
| C5-C6 | 1.524 |
| C6-C7 | 1.517 |
| C7-O8 | 1.418 |
| O8-C9 | 1.416 |
| C9-C10 | 1.517 |
| C10-C1 | 1.524 |
| C9-C4 | 1.531 |

| angle | value (degrees) |
| --- | --- |
| C2-C1-C10 | 109.6 |
| C1-C2-O3 | 111.5 |
| C2-O3-C4 | 112.1 |
| O3-C4-C5 | 107.3 |
| O3-C4-C9 | 111.6 |
| C5-C4-C9 | 110.9 |
| C4-C5-C6 | 110.4 |
| C5-C6-C7 | 109.6 |
| C6-C7-O8 | 111.5 |
| C7-O8-C9 | 112.2 |
| O8-C9-C10 | 107.3 |
| O8-C9-C4 | 111.6 |
| C10-C9-C4 | 110.9 |
| C9-C10-C1 | 110.5 |